Calculated positions (Å) and forces (eV/Å, ±0.009), distorted molecules. Atoms in the order of the SMILES, hydrogens last

## COC(=O)COC(=N)CC1CCC1

Energy above the relaxed shape: 1.110 eV

Positions:
C1 -3.967 0.993 -0.578
O2 -3.636 0.334 0.546
C3 -2.037 0.448 0.606
O4 -1.364 1.027 -0.203
C5 -1.518 -0.226 1.859
O6 -0.124 -0.434 1.790
C7 0.265 -1.375 0.895
N8 -0.607 -2.042 0.258
C9 1.758 -1.445 0.785
C10 2.341 -0.408 -0.173
C11 2.136 1.104 0.068
C12 2.084 1.285 -1.465
C13 1.733 -0.215 -1.580
H14 -3.585 0.553 -1.495
H15 -5.032 0.820 -0.482
H16 -3.746 2.056 -0.571
H17 -1.682 0.438 2.705
H18 -2.056 -1.160 2.009
H19 -0.153 -2.699 -0.366
H20 2.189 -1.308 1.777
H21 2.021 -2.445 0.438
H22 3.410 -0.610 -0.270
H23 2.905 1.632 0.626
H24 1.160 1.300 0.507
H25 1.362 1.998 -1.859
H26 3.069 1.499 -1.878
H27 0.652 -0.352 -1.558
H28 2.158 -0.787 -2.403

Forces:
C1 -2.416 0.783 -1.706
O2 6.699 -0.745 2.330
C3 -1.721 -0.035 -0.166
O4 -1.679 -0.739 0.877
C5 -0.384 -0.085 -0.062
O6 -0.072 0.101 -0.033
C7 0.024 -0.136 -0.081
N8 0.049 0.091 0.050
C9 -0.016 0.001 0.013
C10 -0.005 0.003 0.013
C11 -0.016 -0.005 -0.009
C12 -0.021 0.014 0.002
C13 0.019 0.007 -0.016
H14 0.105 -0.094 -0.068
H15 -0.615 0.651 -1.158
H16 0.089 0.142 0.062
H17 -0.045 0.033 -0.017
H18 -0.028 0.041 -0.031
H19 -0.010 -0.015 -0.013
H20 0.012 0.003 0.004
H21 0.000 0.002 0.000
H22 -0.004 0.001 -0.002
H23 -0.002 0.007 0.009
H24 0.029 0.003 0.011
H25 0.023 -0.013 -0.002
H26 -0.003 -0.003 -0.001
H27 -0.004 -0.013 -0.012
H28 -0.006 0.001 0.005

Bond to hydrogen, length, relaxed length, force on H away from its neighbour:
C1–H14 1.086 1.086 0.132
C1–H15 1.083 1.083 0.398
C1–H16 1.086 1.086 0.158
C5–H17 1.088 1.088 0.014
C5–H18 1.088 1.088 -0.026
N8–H19 1.013 1.013 0.013
C9–H20 1.090 1.090 0.009
C9–H21 1.091 1.091 -0.002
C10–H22 1.092 1.092 -0.004
C11–H23 1.087 1.087 0.007
C11–H24 1.088 1.088 -0.021
C12–H25 1.089 1.089 -0.023
C12–H26 1.089 1.089 -0.003
C13–H27 1.090 1.090 0.005
C13–H28 1.089 1.089 -0.007

## CO[C@](O)(CC(C)=O)S(C)(=O)=O

Energy above the relaxed shape: 1.453 eV

Positions:
C1 2.226 -1.707 -0.805
O2 1.508 -0.444 -0.976
C3 0.558 -0.202 -0.059
O4 1.004 -0.371 1.298
C5 -0.822 -0.945 -0.312
C6 -1.757 -0.727 0.745
C7 -3.198 -0.384 0.277
O8 -1.480 -0.992 1.889
S9 0.145 1.627 -0.256
C10 1.617 2.424 0.175
O11 -0.109 1.882 -1.654
O12 -0.902 1.924 0.593
H13 2.660 -1.732 0.094
H14 1.455 -2.466 -0.913
H15 2.926 -1.741 -1.604
H16 0.202 -0.625 1.744
H17 -0.581 -1.894 -0.385
H18 -1.171 -0.553 -1.351
H19 -3.895 -0.349 1.200
H20 -3.159 0.587 -0.153
H21 -3.541 -1.169 -0.415
H22 1.896 2.050 1.168
H23 2.546 2.116 -0.501
H24 1.479 3.532 0.121

Forces:
C1 -3.108 0.910 -2.923
O2 1.273 -0.479 -0.265
C3 -1.136 0.949 1.756
O4 0.619 0.298 -2.273
C5 1.580 5.828 -3.261
C6 -3.599 -0.308 0.228
C7 -0.168 -0.940 2.782
O8 0.120 0.168 0.926
S9 2.232 -1.394 -4.566
C10 3.012 0.091 -0.328
O11 0.321 -0.246 0.172
O12 -2.775 0.746 3.329
H13 1.652 -0.169 3.385
H14 0.395 -0.501 0.027
H15 0.417 -0.078 -0.541
H16 -0.734 -0.403 1.062
H17 0.941 -4.844 -0.348
H18 0.448 -0.747 1.823
H19 1.170 -0.121 -1.551
H20 -0.147 0.695 -0.713
H21 0.156 0.504 0.101
H22 -0.227 0.522 -0.012
H23 -2.397 0.558 1.015
H24 -0.045 -1.042 0.177

Bond to hydrogen, length, relaxed length, force on H away from its neighbour:
C1–H13 0.999 1.087 3.770
C1–H14 1.087 1.090 0.067
C1–H15 1.063 1.084 0.684
O4–H16 0.952 0.977 1.223
C5–H17 0.982 1.092 4.939
C5–H18 1.164 1.088 -2.013
C7–H19 1.157 1.085 -1.946
C7–H20 1.063 1.091 0.918
C7–H21 1.101 1.090 -0.471
C10–H22 1.097 1.085 -0.247
C10–H23 1.189 1.085 -2.593
C10–H24 1.118 1.087 -1.036